Calculated geometry and vibrations of COC(=O)[C@@H]1N[C@@H](C(=O)Nc2ccccc2CO)CCC[C@H]1O, C16H22N2O5 (gas phase, Å, at the energy minimum)

Harmonic vibrations (cm^-1): 14, 29, 34, 47, 65, 88, 92, 123, 133, 144, 156, 165, 169, 208, 234, 260, 265, 285, 300, 314, 338, 348, 381, 384, 415, 435, 457, 462, 481, 509, 534, 553, 578, 587, 593, 611, 626, 664, 724, 741, 754, 770, 796, 811, 834, 842, 860, 880, 889, 908, 942, 949, 961, 971, 977, 1002, 1007, 1028, 1032, 1060, 1068, 1082, 1106, 1114, 1131, 1169, 1178, 1181, 1186, 1198, 1206, 1220, 1224, 1231, 1252, 1271, 1283, 1293, 1301, 1318, 1323, 1327, 1342, 1359, 1371, 1374, 1385, 1392, 1399, 1406, 1418, 1452, 1480, 1482, 1490, 1497, 1500, 1506, 1507, 1513, 1522, 1533, 1578, 1640, 1660, 1733, 1766, 2979, 3002, 3031, 3035, 3043, 3046, 3054, 3070, 3074, 3085, 3096, 3103, 3156, 3172, 3186, 3191, 3208, 3248, 3558, 3579, 3749, 3825
Zero-point energy: 10.308 eV
Entropy at 298.15 K (vibrations below 60 cm^-1 counted as 60): 638.4 J/(mol K)
Rotational constants (GHz): 0.389, 0.169, 0.141

45
C16H22N2O5
C -0.652 2.162 -2.661
H -2.584 1.888 -5.443
C -0.796 -0.147 -3.392
H -1.652 -4.715 3.084
C 1.202 0.679 3.092
H 3.221 0.281 1.374
C 1.755 -0.800 0.300
H -2.384 -4.452 1.490
C -0.308 0.808 -2.503
H -1.721 3.577 -3.850
O -1.138 0.403 3.325
C 0.708 -0.723 -0.834
C 2.317 0.523 0.812
N 0.554 0.487 -1.438
O 1.243 3.228 -1.533
O -0.548 -3.534 1.781
H 0.973 1.433 3.845
H 2.651 1.133 -0.031
O -2.044 -2.189 2.758
C -0.040 -1.200 1.894
H -0.566 4.173 -1.948
H 2.586 -1.352 -0.150
H -1.991 -0.498 -5.127
C -1.951 1.586 -4.621
H -0.541 -1.183 -3.249
H 0.436 1.536 1.261
H 0.230 -0.980 4.023
H 2.129 0.189 3.391
H -1.852 -0.246 3.313
C 0.066 -0.326 3.158
C -1.617 0.250 -4.443
O 0.084 -1.724 -1.141
C -0.985 -2.346 2.192
C -1.462 2.533 -3.729
C -0.183 3.190 -1.671
H -0.588 -0.593 1.160
H 1.871 2.316 1.873
C 1.405 1.341 1.728
N 1.252 -1.638 1.385
C -1.451 -4.622 2.020
H -0.550 2.955 -0.671
H 1.146 -2.576 1.025
H 1.106 1.258 -1.096
H 1.614 3.420 -2.398
H -0.947 -5.503 1.642